# Reaction enthalpies from bond strengths, computed (isolated molecules, 298.15 K, bond dissociation enthalpies in kJ/mol, machine-learned potential, ±2 kJ/mol)

N#CCC(=O)OO[N+](=O)[O-] + C (methane) → COOC(=O)CC#N + O=[NH+][O-]: ΔH -55 kJ/mol
  broken: O-N in N#CCC(=O)OO[N+](=O)[O-] 118, C-H in C (methane) 438
  formed: O-C in COOC(=O)CC#N 317, N-H in O=[NH+][O-] 294